Calculated bond dissociation enthalpy by substituent (isolated molecules, 298.15 K, ±1.8 kJ/mol)

substituent: molecule | product | bond dissociation enthalpy (kJ/mol)
H: 2-mercaptopyridine, Sc1ccccn1 | Sc1cc[c]cn1 + [H] | 477.5
4-nitrophenyl: O=[N+]([O-])c1ccc(-c2cccnc2S)cc1 | O=[N+]([O-])c1ccc(-c2c[c]cnc2S)cc1 + [H] | 477.9
ethynyl: C#Cc1cccnc1S | C#Cc1c[c]cnc1S + [H] | 477.9
hydroxymethyl: OCc1cccnc1S | OCc1c[c]cnc1S + [H] | 476.5
acetamido: CC(=O)Nc1cccnc1S | CC(=O)Nc1c[c]cnc1S + [H] | 476.3
dihydroxyboryl: OB(O)c1cccnc1S | OB(O)c1c[c]cnc1S + [H] | 476.5
isopropyl: CC(C)c1cccnc1S | CC(C)c1c[c]cnc1S + [H] | 475.7
chloromethyl: Sc1ncccc1CCl | Sc1nc[c]cc1CCl + [H] | 477.8
chloro: Sc1ncccc1Cl | Sc1nc[c]cc1Cl + [H] | 477.3
cyclopropyl: Sc1ncccc1C1CC1 | Sc1nc[c]cc1C1CC1 + [H] | 476.0
tert-butyl: CC(C)(C)c1cccnc1S | CC(C)(C)c1c[c]cnc1S + [H] | 475.4
difluoromethyl: FC(F)c1cccnc1S | FC(F)c1c[c]cnc1S + [H] | 478.8
methyl: Cc1cccnc1S | Cc1c[c]cnc1S + [H] | 476.3
nitro: O=[N+]([O-])c1cccnc1S | O=[N+]([O-])c1c[c]cnc1S + [H] | 480.8

substituent: molecule, product, bond dissociation enthalpy (kJ/mol)
bromo: NC(CBr)CBr, NC([CH]Br)CBr + [H], 416.9
formyl: NC(CBr)CC=O, NC([CH]Br)CC=O + [H], 416.4
ethyl: CCCC(N)CBr, CCCC(N)[CH]Br + [H], 417.2
mercapto: NC(CS)CBr, NC([CH]Br)CS + [H], 416.3
cyano: N#CCC(N)CBr, N#CCC(N)[CH]Br + [H], 416.9
acetyl: CC(=O)CC(N)CBr, CC(=O)CC(N)[CH]Br + [H], 416.0
methoxy: COCC(N)CBr, COCC(N)[CH]Br + [H], 415.9
hydroxy: NC(CO)CBr, NC([CH]Br)CO + [H], 416.0
nitro: NC(CBr)C[N+](=O)[O-], NC([CH]Br)C[N+](=O)[O-] + [H], 416.6
isopropyl: CC(C)CC(N)CBr, CC(C)CC(N)[CH]Br + [H], 413.2
phenyl: NC(CBr)Cc1ccccc1, NC([CH]Br)Cc1ccccc1 + [H], 415.3
methyl: CCC(N)CBr, CCC(N)[CH]Br + [H], 417.0
benzyl: NC(CBr)CCc1ccccc1, NC([CH]Br)CCc1ccccc1 + [H], 412.5
hydroxymethyl: NC(CBr)CCO, NC([CH]Br)CCO + [H], 412.6
methylsulfonyl: CS(=O)(=O)CC(N)CBr, CS(=O)(=O)CC(N)[CH]Br + [H], 417.0
tert-butyl: CC(C)(C)CC(N)CBr, CC(C)(C)CC(N)[CH]Br + [H], 413.3
cyclopropyl: NC(CBr)CC1CC1, NC([CH]Br)CC1CC1 + [H], 415.6
acetamido: CC(=O)NCC(N)CBr, CC(=O)NCC(N)[CH]Br + [H], 414.1
aminomethyl: NCCC(N)CBr, NCCC(N)[CH]Br + [H], 412.6
dimethylamino: CN(C)CC(N)CBr, CN(C)CC(N)[CH]Br + [H], 415.8